Distorted molecules, computed forces (kJ/mol/nm, ±9) and positions (nm). Atoms in the order of the SMILES, hydrogens last

C=C[C@@H]1CCC=C1c1ccc(F)cc1:

Energy above the relaxed shape: 67.3 kJ/mol

atom Fx Fy Fz x y z
C1 4 -24 5 -0.2548 -0.1843 -0.0038
C2 -11 11 -4 -0.2048 -0.0615 -0.0165
C3 -9 -17 12 -0.1275 0.0103 0.0897
C4 7 11 -7 -0.2025 0.1347 0.1418
C5 -17 4 -8 -0.0936 0.2360 0.1797
C6 22 -4 -23 0.0219 0.1927 0.0940
C7 -1 -42 35 0.0047 0.0697 0.0434
C8 269 -249 -215 0.1020 -0.0043 -0.0381
C9 1008 -2125 -636 0.1099 -0.1437 -0.0312
C10 -718 11053 -555 0.2049 -0.2272 -0.1044
C11 -898 -2322 1028 0.2899 -0.1438 -0.1873
F12 311 171 -289 0.3806 -0.2113 -0.2598
C13 -236 -207 237 0.2846 -0.0060 -0.1983
C14 -3 -20 -2 0.1901 0.0629 -0.1235
H15 -10 8 -7 -0.2388 -0.2421 0.0864
H16 7 8 6 -0.3124 -0.2305 -0.0827
H17 4 2 -5 -0.2221 -0.0059 -0.1081
H18 6 3 -2 -0.1087 -0.0596 0.1720
H19 2 -2 5 -0.2622 0.1753 0.0600
H20 -3 1 6 -0.2703 0.1105 0.2234
H21 1 -5 1 -0.1242 0.3391 0.1615
H22 5 -3 -2 -0.0669 0.2290 0.2855
H23 -13 -11 3 0.1118 0.2517 0.0818
H24 -141 139 106 0.0419 -0.1981 0.0329
H25 398 -6336 320 0.2111 -0.3219 -0.0999
H26 21 -65 -12 0.3524 0.0451 -0.2650
H27 -2 20 2 0.1834 0.1704 -0.1328

O=C(O)C[C@@H]1O[C@@H]1OC(F)(F)F:

Energy above the relaxed shape: 130.5 kJ/mol

atom Fx Fy Fz x y z
O1 23 33 -22 0.1318 0.1307 0.1955
C2 -8 -32 20 0.0321 0.0670 0.2171
O3 4 16 -27 0.0085 0.0045 0.3338
C4 -639 318 401 -0.0809 0.0472 0.1199
C5 -1407 1712 3919 -0.0515 0.1153 -0.0103
O6 -3177 -246 518 -0.1333 0.0748 -0.1225
C7 6827 2105 -8841 -0.0095 0.0327 -0.1076
O8 -201 -2688 1671 0.0333 -0.0929 -0.1005
C9 -27 246 -450 0.0482 -0.1672 -0.2123
F10 25 123 44 0.0694 -0.2919 -0.1756
F11 15 22 108 -0.0592 -0.1628 -0.2906
F12 -117 -52 194 0.1518 -0.1262 -0.2858
H13 -11 -8 -14 0.0849 0.0219 0.3902
H14 -10 -6 19 -0.0968 -0.0595 0.1054
H15 6 -64 127 -0.1721 0.0874 0.1641
H16 369 -189 -149 -0.0321 0.2217 -0.0054
H17 -1674 -1287 2481 0.0633 0.0877 -0.1998

O=C(O)N(B(O)O)c1ccc(C(F)(F)F)cc1:

Energy above the relaxed shape: 60.6 kJ/mol

atom Fx Fy Fz x y z
O1 -738 2148 789 -0.0928 0.3837 0.0679
C2 1465 -3933 -1572 -0.0612 0.2805 0.0217
O3 -990 2333 531 -0.0207 0.2622 -0.1095
N4 186 690 -794 -0.0546 0.1570 0.0890
B5 -1002 2324 1789 -0.0869 0.1467 0.2291
O6 732 246 -2791 -0.1297 0.2577 0.3060
O7 87 -869 457 -0.0794 0.0313 0.2952
C8 870 401 -710 -0.0120 0.0382 0.0201
C9 -1050 2493 1456 0.1243 0.0173 -0.0145
C10 -263 -2344 -1115 0.1614 -0.0932 -0.0789
C11 1521 -14 205 0.0641 -0.1923 -0.1111
C12 -342 200 -1884 0.1088 -0.3174 -0.1808
F13 -137 67 -52 0.0367 -0.4238 -0.1465
F14 -280 -141 1292 0.0965 -0.3019 -0.3190
F15 599 31 548 0.2356 -0.3478 -0.1642
C16 -328 -230 -649 -0.0667 -0.1761 -0.0760
C17 -2287 173 1341 -0.1036 -0.0563 -0.0177
H18 490 -1565 279 -0.0386 0.3538 -0.1469
H19 -87 -1677 1483 -0.1288 0.3383 0.2431
H20 35 -97 -81 -0.0505 -0.0442 0.2444
H21 -117 -259 -47 0.1958 0.0953 0.0115
H22 315 -93 -157 0.2641 -0.1098 -0.1039
H23 158 178 164 -0.1407 -0.2516 -0.1017
H24 1160 -63 -482 -0.2108 -0.0417 0.0131

CCCCOC=O:

Energy above the relaxed shape: 23.9 kJ/mol

atom Fx Fy Fz x y z
C1 1123 -978 -1219 -0.2368 -0.0258 0.1130
C2 -610 813 -1122 -0.0997 0.0262 0.0682
C3 -78 1360 -960 -0.0073 -0.0845 0.0187
C4 210 -1581 671 0.1290 -0.0309 -0.0238
O5 -184 1205 -1640 0.1137 0.0556 -0.1323
C6 1746 -1498 2045 0.2257 0.1133 -0.1807
O7 -1899 829 -1326 0.3363 0.0899 -0.1312
H8 -801 1063 485 -0.3004 0.0508 0.1457
H9 -27 -267 386 -0.2248 -0.0989 0.1910
H10 -15 80 198 -0.2845 -0.0762 0.0280
H11 235 -944 929 -0.1147 0.1042 -0.0136
H12 166 249 353 -0.0510 0.0772 0.1499
H13 161 -879 567 0.0081 -0.1524 0.0988
H14 -44 -267 90 -0.0530 -0.1339 -0.0670
H15 390 151 353 0.1727 0.0236 0.0580
H16 -324 650 182 0.1962 -0.1155 -0.0515
H17 -51 14 7 0.2050 0.1786 -0.2652

O=C(O)C[C@@H](O)/C=C\C(=O)[C@H]1CO1:

Energy above the relaxed shape: 125.9 kJ/mol

atom Fx Fy Fz x y z
O1 949 -754 -346 0.1064 -0.1190 -0.3051
C2 -811 2580 -1770 0.0108 -0.0491 -0.2999
O3 2017 -2227 197 -0.0172 0.0517 -0.3994
C4 -2807 251 1328 -0.0906 -0.0446 -0.1953
C5 3982 807 -2707 -0.0610 -0.1272 -0.0683
O6 1247 -1558 -1483 -0.0384 -0.2591 -0.1072
C7 -4123 1330 2025 0.0736 -0.0729 -0.0104
C8 3937 -1127 -774 0.0773 0.0228 0.0865
C9 -3770 541 -389 -0.0337 0.0953 0.1345
O10 1321 -213 137 -0.1467 0.0952 0.0804
C11 3984 -2717 1436 -0.0262 0.1726 0.2575
C12 -459 -370 -2955 0.0490 0.1129 0.3792
O13 631 338 823 0.1059 0.2103 0.2935
H14 -1404 375 1318 0.0552 0.0364 -0.4688
H15 148 -555 -389 -0.1126 0.0601 -0.1654
H16 989 594 37 -0.1879 -0.0877 -0.2344
H17 -1327 242 1339 -0.1417 -0.1261 -0.0038
H18 -1656 423 1862 0.0313 -0.2634 -0.1822
H19 2063 -1022 -686 0.1555 -0.1279 -0.0367
H20 -1832 -140 -532 0.1817 0.0453 0.1295
H21 -2864 2441 381 -0.0916 0.2439 0.2802
H22 -44 201 228 0.0888 0.0127 0.3631
H23 -173 562 921 0.0176 0.1389 0.4761

CN(C)[C@@](O)(C#N)Cc1ccc(Cl)cc1:

Energy above the relaxed shape: 58.9 kJ/mol

atom Fx Fy Fz x y z
C1 243 405 304 -0.1395 -0.0650 0.2774
N2 389 1160 -451 -0.1093 0.0606 0.2101
C3 -1863 -8309 4991 -0.0551 0.1690 0.3003
C4 -135 -152 -40 -0.0224 0.0455 0.0960
O5 11 -3 -4 -0.0098 0.1732 0.0392
C6 11 18 -13 0.1137 -0.0032 0.1388
N7 17 -22 9 0.2148 -0.0449 0.1766
C8 44 1 -41 -0.0800 -0.0548 -0.0059
C9 -17 1 -8 -0.0051 -0.0524 -0.1362
C10 -8 1 -17 -0.0463 0.0312 -0.2401
C11 25 -13 15 0.0240 0.0368 -0.3600
C12 -29 18 7 0.1371 -0.0422 -0.3756
Cl13 2 -4 -1 0.2253 -0.0360 -0.5242
C14 6 0 -16 0.1802 -0.1264 -0.2739
C15 16 -12 20 0.1088 -0.1310 -0.1549
H16 2 65 -42 -0.1949 -0.1319 0.2122
H17 -3 -16 14 -0.0494 -0.1165 0.3136
H18 -10 1 24 -0.2024 -0.0427 0.3632
H19 -639 1031 -757 0.0343 0.1224 0.3552
H20 1082 5303 -2980 -0.0375 0.2518 0.2565
H21 864 524 -1011 -0.1335 0.1735 0.3825
H22 0 5 0 0.0423 0.1649 -0.0414
H23 6 -17 8 -0.0769 -0.1550 0.0362
H24 -9 11 -3 -0.1840 -0.0260 -0.0203
H25 9 -8 3 -0.1348 0.0923 -0.2276
H26 -3 3 -5 -0.0083 0.1012 -0.4404
H27 -3 4 3 0.2683 -0.1872 -0.2880
H28 -7 6 -13 0.1427 -0.1961 -0.0753

COCC(=O)O[C@@H](C)CB(O)O:

Energy above the relaxed shape: 824.9 kJ/mol

atom Fx Fy Fz x y z
C1 2561 -6617 1658 0.0709 -0.2935 0.2169
O2 -2033 6075 -3983 0.0320 -0.2045 0.1356
C3 2900 -3447 -5025 -0.1055 -0.1596 0.1349
C4 -13386 -7972 -2545 -0.1276 -0.0384 0.0459
O5 3310 -1811 2948 -0.2454 -0.0323 -0.0200
O6 8832 4018 2549 -0.0585 0.0502 0.0208
C7 -1136 5552 962 -0.0709 0.1276 -0.0875
C8 -1845 -9099 11397 -0.1431 0.2580 -0.0398
C9 112 -2333 -10375 0.0664 0.1851 -0.0934
B10 -44 -1671 7652 0.1598 0.0652 -0.1742
O11 4639 298 -5719 0.2540 0.0835 -0.2555
O12 -3444 391 -730 0.1939 -0.0509 -0.0863
H13 -604 -459 481 0.1770 -0.3098 0.1853
H14 737 2061 150 0.0174 -0.4016 0.2069
H15 -486 607 1309 0.0784 -0.2719 0.3203
H16 -1849 1386 5890 -0.1328 -0.1324 0.2227
H17 -889 2029 -100 -0.1491 -0.2606 0.1046
H18 1028 190 34 -0.1317 0.0784 -0.1656
H19 -2644 7881 -9196 -0.1683 0.3112 -0.1055
H20 2887 699 -1036 -0.2595 0.2235 0.0034
H21 47 -481 -1631 -0.1018 0.3041 0.0555
H22 1039 -474 1922 0.0458 0.2557 -0.1872
H23 820 994 2361 0.1097 0.2343 -0.0162
H24 -2610 1691 1708 0.3245 0.0164 -0.2923
H25 2059 492 -681 0.1121 -0.0807 -0.0350

COC(=O)C(=O)[C@@H]1CO1:

Energy above the relaxed shape: 892.1 kJ/mol

atom Fx Fy Fz x y z
C1 18493 23840 3346 0.1227 -0.0437 -0.2269
O2 -3746 6204 2010 0.1141 0.0350 -0.1259
C3 641 -4882 715 0.0645 -0.0001 -0.0123
O4 -1538 2839 1163 0.0816 -0.1234 0.0109
C5 -3314 -9752 -1528 -0.0014 0.1137 0.0782
O6 4198 8007 1842 0.0546 0.2060 0.1042
C7 3841 -577 -2931 -0.1349 0.0680 0.1409
C8 3604 1198 -4189 -0.1510 -0.0649 0.1899
O9 -651 956 -943 -0.2019 -0.0237 0.0598
H10 -914 -2142 3357 0.1492 0.0313 -0.3374
H11 -2512 -142 -2455 0.2534 -0.0788 -0.1832
H12 -11090 -24974 -8087 0.0985 -0.1116 -0.2542
H13 -2624 2480 1706 -0.1682 0.1580 0.1696
H14 -6287 -1462 5309 -0.2326 -0.0700 0.2339
H15 1898 -1592 686 -0.0855 -0.1399 0.1666